## Bond strengths, calculated (gas phase, 298.15 K, ±2 kJ/mol)

### NCC1CN=NN1

| bond | radicals formed | bond dissociation enthalpy (kJ/mol) |
| --- | --- | --- |
| C-N | amino radical ([NH2]) + [CH2]C1CN=NN1 | 367 |
| C-C | [CH2]N + [CH]1CN=NN1 | 319 |
| N-H | [NH]CC1CN=NN1 + hydrogen atom ([H]) | 419 |
| C-H | N[CH]C1CN=NN1 + hydrogen atom ([H]) | 384 |
| C-H | NC[C]1CN=NN1 + hydrogen atom ([H]) | 382 |
| C-H | NCC1[CH]N=NN1 + hydrogen atom ([H]) | 350 |
| N-H | NCC1CN=N[N]1 + hydrogen atom ([H]) | 390 |

### CC(=O)NC1=CC1CC(=O)O

| bond | radicals formed | bond dissociation enthalpy (kJ/mol) |
| --- | --- | --- |
| C-C | methyl radical ([CH3]) + O=[C]NC1=CC1CC(=O)O | 376 |
| C-N | acetyl radical (C[C]=O) + [NH]C1=CC1CC(=O)O | 348 |
| C-N | CC([NH])=O + O=C(O)CC1[C]=C1 | 463 |
| C-C | CC(=O)NC1=C[CH]1 + [CH2]C(=O)O | 360 |
| C-C | [CH2]C1C=C1NC(C)=O + O=[C]O | 383 |
| C-O | CC(=O)NC1=CC1C[C]=O + hydroxyl radical ([OH]) | 461 |
| C-H | [CH2]C(=O)NC1=CC1CC(=O)O + hydrogen atom ([H]) | 411 |
| N-H | CC(=O)[N]C1=CC1CC(=O)O + hydrogen atom ([H]) | 402 |
| C-H | CC(=O)NC1=[C]C1CC(=O)O + hydrogen atom ([H]) | 467 |
| C-H | CC(=O)NC1=C[C]1CC(=O)O + hydrogen atom ([H]) | 402 |
| C-H | CC(=O)NC1=CC1[CH]C(=O)O + hydrogen atom ([H]) | 393 |
| O-H | CC(=O)NC1=CC1CC([O])=O + hydrogen atom ([H]) | 461 |

### Cc1cc(C=NO)nc2noc(C#N)c12

| bond | radicals formed | bond dissociation enthalpy (kJ/mol) |
| --- | --- | --- |
| C-C | methyl radical ([CH3]) + N#Cc1onc2nc(C=NO)c[c]c12 | 449 |
| C-C | Cc1c[c]nc2noc(C#N)c12 + [CH]=NO | 453 |
| N-O | Cc1cc(C=[N])nc2noc(C#N)c12 + hydroxyl radical ([OH]) | 269 |
| C-C | Cc1cc(C=NO)nc2no[c]c12 + [C]#N | 563 |
| C-H | [CH2]c1cc(C=NO)nc2noc(C#N)c12 + hydrogen atom ([H]) | 372 |
| C-H | Cc1[c]c(C=NO)nc2noc(C#N)c12 + hydrogen atom ([H]) | 483 |
| C-H | Cc1cc([C]=NO)nc2noc(C#N)c12 + hydrogen atom ([H]) | 456 |
| O-H | Cc1cc(C=N[O])nc2noc(C#N)c12 + hydrogen atom ([H]) | 353 |